Geometry (calculated, gas phase, Å, at the energy minimum):

CC(=O)N(C=O)[C@H]1CC[C@@H](C)[C@H](/C=N/O)N1C(=O)O, C11H17N3O5

36
C11H17N3O5
H 1.7180 1.7365 -2.8732
H 2.8907 -0.1550 -1.6990
H 1.1179 -1.8068 -1.8476
H 0.7749 2.0281 -1.4047
C 0.8790 -0.7670 -2.0839
H -2.4082 -1.7351 1.1402
C -2.8556 -0.7512 0.9607
H 2.5264 2.2183 -1.3826
N 0.4373 0.0877 0.6335
H -1.2515 -1.1278 -2.0432
C -0.6880 -0.5066 -0.1030
O -1.3149 2.1454 -0.4120
O -3.9797 -0.4830 1.2932
H -0.7948 0.5665 -1.9543
C 1.7085 1.6232 -1.7889
O 1.4182 0.5669 2.6086
C 1.8840 0.1579 -1.4079
H 2.3981 0.7440 0.5804
H -4.3010 1.6795 0.1600
H 0.9432 -0.6592 -3.1671
C -3.4282 2.0878 0.6618
H 3.4842 -1.5127 0.2785
N -1.9677 0.0910 0.2886
H -3.5488 1.8731 1.7204
C -0.5268 -0.4311 -1.6205
H 1.2110 0.5269 3.5483
O 2.4926 -3.4237 1.2424
C 2.4255 -1.3598 0.4790
H -3.3488 3.1561 0.4890
N 1.7210 -2.2815 0.9966
C 0.3090 0.0939 1.9955
H -0.7557 -1.5574 0.1889
C 1.8049 -0.0389 0.1092
H 1.8633 -4.0162 1.6599
O -0.6714 -0.2433 2.6224
C -2.1665 1.4738 0.1308

Rotational constants (GHz): 0.546, 0.321, 0.270

CN(C)[C@H]1C(=O)NC(=O)[C@@H]1C1CCC1, C10H16N2O2

30
C10H16N2O2
H 2.3237 -0.6564 -0.3572
O -0.4910 -1.2405 -3.0814
H -3.2178 0.8860 1.6341
H 1.2439 1.6928 0.5739
H -1.1671 0.7109 -1.1675
C -0.9651 0.0658 2.7303
C -0.5585 -1.1847 -1.8799
O -1.1376 -2.7413 1.1733
H 2.7242 -0.4842 -2.0757
H -1.0860 -3.1727 -1.4163
H 0.0962 0.2266 2.9168
C -0.3333 0.0271 -0.9931
H 0.8634 1.0866 -2.4003
H 0.5865 -0.5274 0.8857
C 0.9552 0.7381 -1.3712
H -1.2309 -0.9445 3.0573
C -2.6708 0.1462 1.0530
H -2.8821 0.3276 0.0000
H -1.5281 0.7868 3.3211
C -0.4121 -0.5021 0.4440
H 1.2030 2.8942 -0.7275
H 3.6596 1.4181 -0.0199
H 3.3096 1.9196 -1.6837
C 2.9161 1.3989 -0.8128
C 1.4859 1.8751 -0.4736
C 2.3188 0.0285 -1.2068
N -0.8639 -2.2577 -1.0563
N -1.2477 0.2996 1.3192
C -0.8473 -1.9670 0.2951
H -3.0469 -0.8501 1.3192

Rotational constants (GHz): 0.890, 0.602, 0.448

CC(=O)COC(=O)c1cccc(C(=O)O)c1, C11H10O5

26
C11H10O5
H 1.0400 -3.0849 3.3612
C 0.0967 -0.7031 3.9731
O 0.3872 -1.2914 4.9838
H 0.6983 -2.7709 -0.9149
C 0.2476 -1.2535 2.6035
O 1.2261 2.0453 -1.9775
C -1.1207 1.6356 -1.9108
H 0.9042 3.3642 -4.1308
O -0.1539 -0.7626 -2.1403
H -0.2246 2.0811 -4.6162
C -0.1129 -0.5186 1.4775
C 0.9325 -3.0929 1.2061
O -0.4083 0.5468 3.9832
H 1.3385 -4.0881 1.1003
C 0.0519 -1.0798 0.2143
C 0.5765 -2.3637 0.0785
H -0.4604 0.8028 4.9122
C 0.1625 2.1664 -2.5320
C -0.3109 -0.3426 -1.0216
H -1.6760 1.0633 -2.6537
H -0.8494 3.5340 -3.8460
O -0.8647 0.8576 -0.7573
C -0.0082 2.8410 -3.8645
H -0.5122 0.4773 1.5818
C 0.7689 -2.5395 2.4688
H -1.7286 2.4760 -1.5788

Rotational constants (GHz): 1.092, 0.261, 0.225

N[C@H](Oc1ccccc1)C(=O)O, C8H9NO3

21
C8H9NO3
H -0.2662 -0.2390 -3.7641
C -0.6545 -0.8232 0.7183
H 2.5649 -1.3527 2.7973
H 2.4570 0.4544 1.1018
H -0.4071 3.3951 -0.9081
H -1.5526 -0.7095 0.1304
C -0.5882 -1.8350 1.6770
C -0.9915 0.4235 -2.1783
O 0.0004 0.3904 -3.0823
H -1.5281 1.3981 -0.3656
N -0.5449 2.7014 -1.6289
O 0.5075 1.0335 -0.3697
H 0.2464 2.7232 -2.2581
O -1.9924 -0.2348 -2.2580
C 0.5584 -2.0336 2.4297
H -1.4491 -2.4722 1.8222
C 1.6625 -1.2088 2.2202
C 1.6129 -0.1971 1.2761
C 0.4518 -0.0007 0.5283
H 0.5981 -2.8215 3.1673
C -0.6852 1.4084 -1.0554

Rotational constants (GHz): 1.921, 0.584, 0.512

NC(=O)N1CC[C@H](O)C1, C5H10N2O2

19
C5H10N2O2
H 2.3974 -0.4763 0.0989
H -0.1046 -0.6269 -1.6341
H 1.2341 -1.6459 1.8815
N -0.1405 0.6831 0.0215
H 1.1718 0.6085 -1.6414
H 0.7005 0.6920 1.9619
O -1.9842 1.8492 0.6562
H -2.1019 2.5110 -1.6837
C -1.2341 1.4607 -0.2240
C 1.4809 -0.9892 -0.1918
N -1.4546 1.7532 -1.5575
H -0.9323 0.0296 1.8511
C 0.0294 0.0914 1.3438
H 1.7362 -1.9023 -0.7225
C 0.6432 -1.2682 1.0449
H -1.0178 -2.2509 1.3315
O -0.3403 -2.2161 0.6535
H -0.6687 1.7564 -2.1822
C 0.5856 -0.0593 -1.0078

Rotational constants (GHz): 3.069, 1.204, 1.034

C[S@](=O)CO/C=C\c1ccncc1, C9H11NO2S

24
C9H11NO2S
C 1.1880 -1.3476 0.1900
H -2.5706 0.0654 2.2892
N 1.8840 -3.3912 -0.8848
H 1.5475 -3.2364 1.1348
H 2.1671 -3.2913 -2.9186
C 1.5566 -1.3808 -2.1592
C 0.3118 1.5965 -0.2807
H -0.2975 3.1668 1.6464
C 1.1885 -0.6513 -1.0240
H 0.0445 2.6123 -0.5370
H -3.7816 0.3581 1.0116
C 0.8388 0.7572 -1.1796
O -2.5147 2.7355 -0.0608
C 1.8861 -2.7225 -2.0415
H -0.6049 1.8456 2.8132
C 1.5399 -2.6909 0.1994
H 0.9300 -0.8546 1.1123
H 0.9953 1.1841 -2.1605
H 1.5821 -0.9030 -3.1292
S -2.4469 2.2531 1.3396
O 0.0544 1.2275 1.0096
H -2.0821 0.0338 0.5609
C -0.6748 2.1491 1.7702
C -2.7414 0.4847 1.2988

Rotational constants (GHz): 1.708, 0.322, 0.306